Vibrations, calculated (gas phase, harmonic)

C#C[C@H]1CCC[C@@H](C(C)C)O1, C10H16O:

Frequencies (harmonic, cm-1): 54, 107, 114, 123, 191, 226, 241, 253, 300, 328, 383, 401, 419, 450, 479, 528, 547, 586, 642, 673, 833, 844, 883, 907, 933, 934, 939, 976, 1004, 1041, 1079, 1097, 1116, 1128, 1162, 1182, 1202, 1216, 1239, 1286, 1308, 1330, 1337, 1354, 1369, 1383, 1394, 1397, 1405, 1418, 1425, 1478, 1486, 1495, 1500, 1502, 1512, 1524, 2181, 2932, 2966, 3023, 3026, 3029, 3033, 3035, 3048, 3085, 3097, 3099, 3103, 3105, 3124, 3142, 3465
Zero-point energy: 150.3 kcal/mol
Entropy at 298.15 K (vibrations below 60 cm^-1 counted as 60): 437.8 J/(mol K)
Rotational constants (GHz): 1.735, 0.754, 0.551

C#C[C@H]1CCC[C@H](C=C)O1, C9H12O:

Frequencies (harmonic, cm-1): 71, 113, 129, 175, 230, 255, 312, 366, 395, 438, 501, 543, 593, 642, 650, 672, 700, 805, 862, 890, 916, 933, 947, 984, 1015, 1030, 1053, 1075, 1109, 1136, 1150, 1192, 1242, 1289, 1313, 1323, 1343, 1370, 1377, 1388, 1395, 1401, 1453, 1477, 1486, 1502, 1697, 2165, 2975, 3036, 3038, 3047, 3082, 3086, 3093, 3104, 3152, 3165, 3256, 3460
Zero-point energy: 118.1 kcal/mol
Entropy at 298.15 K (vibrations below 60 cm^-1 counted as 60): 400.0 J/(mol K)
Rotational constants (GHz): 2.004, 1.069, 0.870

C#C[C@H]1CCC[C@@H](CN)O1, C8H13NO:

Frequencies (harmonic, cm-1): 93, 111, 128, 150, 217, 256, 290, 316, 372, 416, 457, 483, 524, 544, 565, 642, 674, 828, 858, 871, 896, 911, 944, 983, 1025, 1071, 1077, 1101, 1124, 1138, 1160, 1193, 1215, 1236, 1285, 1307, 1331, 1338, 1353, 1379, 1390, 1402, 1410, 1454, 1478, 1487, 1502, 1507, 1654, 2182, 2974, 2978, 2992, 3028, 3034, 3050, 3074, 3086, 3091, 3104, 3465, 3508, 3594
Zero-point energy: 126.2 kcal/mol
Entropy at 298.15 K (vibrations below 60 cm^-1 counted as 60): 407.0 J/(mol K)
Rotational constants (GHz): 1.788, 1.040, 0.692